# Conformers (computed, isolated molecules, atoms numbered as in the SMILES, hydrogens last, ±0.1 kcal/mol)

## COC(=O)[C@H]1CC[C@H]2CCN[C@H]2CC1

| conformer | shape | ΔE (kcal/mol) |
| --- | --- | --- |
| 1 | C1-O2-C3-O4 0°; O2-C3-C5-C6 53° | 0.00 |
| 2 | C1-O2-C3-O4 -1°; O2-C3-C5-C6 179° | 0.11 |
| 3 | C1-O2-C3-O4 2°; O2-C3-C5-C6 83° | 0.31 |
| 4 | C1-O2-C3-O4 -1°; O2-C3-C5-C6 148° | 0.37 |
| 5 | C1-O2-C3-O4 -1°; O2-C3-C5-C6 -70° | 0.94 |

## COC(=O)[C@H]1CC[C@H]2CCN[C@@H]2CC1

| conformer | shape | ΔE (kcal/mol) |
| --- | --- | --- |
| 1 | C1-O2-C3-O4 1°; O2-C3-C5-C6 88° | 0.00 |
| 2 | C1-O2-C3-O4 -1°; O2-C3-C5-C6 -170° | 0.26 |
| 3 | C1-O2-C3-O4 0°; O2-C3-C5-C6 -60° | 0.47 |
| 4 | C1-O2-C3-O4 0°; O2-C3-C5-C6 -56° | 0.98 |
| 5 | C1-O2-C3-O4 -1°; O2-C3-C5-C6 -77° | 1.39 |

## COC(=O)[C@H]1CC[C@@H]2CCN[C@@H]2CC1

| conformer | shape | ΔE (kcal/mol) |
| --- | --- | --- |
| 1 | C1-O2-C3-O4 1°; O2-C3-C5-C6 80° | 0.00 |
| 2 | C1-O2-C3-O4 0°; O2-C3-C5-C6 -67° | 0.61 |
| 3 | C1-O2-C3-O4 1°; O2-C3-C5-C6 -65° | 1.03 |
| 4 | C1-O2-C3-O4 1°; O2-C3-C5-C6 71° | 1.77 |
| 5 | C1-O2-C3-O4 0°; O2-C3-C5-C6 -59° | 2.82 |